**Heats of reaction (computed, isolated molecules, 298.15 K, from a machine-learned potential, ±3 kJ/mol)**

reaction                                                                                        heat of reaction (kJ/mol)
CS(=O)(=O)C1CN(CN)CCO1 + ClCl (chlorine) → CS(=O)(=O)C1(Cl)CN(CN)CCO1 + Cl (hydrogen chloride)  -126.9
CS(=O)(=O)C1CN(CN)CCO1 + ClCl (chlorine) → NCN1CCOC(S(=O)(=O)CCl)C1 + Cl (hydrogen chloride)    -93.9